Conformers, computed (isolated molecules, atoms numbered as in the SMILES, hydrogens last, ±0.1 kcal/mol)

CC(C)(C)CO/C=C\c1ccc(N)cc1:

conformer: shape | relative energy (kcal/mol)
1: C1-C2-C5-O6 180°; C2-C5-O6-C7 179°; C5-O6-C7-C8 175°; C7-C8-C9-C10 2°; C11-C12-N13-H31 27° | 0.00
2: C1-C2-C5-O6 61°; C2-C5-O6-C7 -176°; C5-O6-C7-C8 -173°; C7-C8-C9-C10 177°; C11-C12-N13-H31 -157° | 0.02

CC(C)(C)CO/C=C/c1ccco1:

1: C1-C2-C5-O6 61°; C2-C5-O6-C7 180°; C5-O6-C7-C8 0°; C7-C8-C9-C10 180° | 0.00
2: C1-C2-C5-O6 61°; C2-C5-O6-C7 -180°; C5-O6-C7-C8 0°; C7-C8-C9-C10 0° | 1.38
3: C1-C2-C5-O6 180°; C2-C5-O6-C7 -180°; C5-O6-C7-C8 173°; C7-C8-C9-C10 178° | 1.62
4: C1-C2-C5-O6 62°; C2-C5-O6-C7 -97°; C5-O6-C7-C8 172°; C7-C8-C9-C10 -180° | 1.92

CC(C)(C)CO/C=C\c1ccco1:

1: C1-C2-C5-O6 61°; C2-C5-O6-C7 178°; C5-O6-C7-C8 179°; C7-C8-C9-C10 1° | 0.00
2: C1-C2-C5-O6 -61°; C2-C5-O6-C7 180°; C5-O6-C7-C8 176°; C7-C8-C9-C10 1° | 0.01
3: C1-C2-C5-O6 62°; C2-C5-O6-C7 -101°; C5-O6-C7-C8 166°; C7-C8-C9-C10 3° | 0.28
4: C1-C2-C5-O6 -61°; C2-C5-O6-C7 125°; C5-O6-C7-C8 -177°; C7-C8-C9-C10 -1° | 0.63

CC(C)/C=C\OCC(F)F:

1: C1-C2-C4-C5 126°; C4-C5-O6-C7 168°; C5-O6-C7-C8 -85°; O6-C7-C8-F9 70° | 0.00
2: C1-C2-C4-C5 -118°; C4-C5-O6-C7 -145°; C5-O6-C7-C8 78°; O6-C7-C8-F9 -177° | 0.27
3: C1-C2-C4-C5 122°; C4-C5-O6-C7 163°; C5-O6-C7-C8 171°; O6-C7-C8-F9 -71° | 0.38
4: C1-C2-C4-C5 -118°; C4-C5-O6-C7 -167°; C5-O6-C7-C8 85°; O6-C7-C8-F9 57° | 1.34
5: C1-C2-C4-C5 -122°; C4-C5-O6-C7 -164°; C5-O6-C7-C8 -176°; O6-C7-C8-F9 60° | 1.96

CC(C)/C=C/OCC1CC1:

1: C1-C2-C4-C5 118°; C4-C5-O6-C7 2°; C5-O6-C7-C8 179°; O6-C7-C8-C9 83° | 0.00
2: C1-C2-C4-C5 119°; C4-C5-O6-C7 0°; C5-O6-C7-C8 180°; O6-C7-C8-C9 -36° | 0.58
3: C1-C2-C4-C5 -2°; C4-C5-O6-C7 -1°; C5-O6-C7-C8 -179°; O6-C7-C8-C9 -154° | 0.64
4: C1-C2-C4-C5 122°; C4-C5-O6-C7 1°; C5-O6-C7-C8 78°; O6-C7-C8-C9 149° | 1.05
5: C1-C2-C4-C5 -122°; C4-C5-O6-C7 0°; C5-O6-C7-C8 78°; O6-C7-C8-C9 78° | 1.73

CC(C)/C=C\OCC=O:

1: C1-C2-C4-C5 125°; C4-C5-O6-C7 -159°; C5-O6-C7-C8 75°; O6-C7-C8-O9 -170° | 0.00
2: C1-C2-C4-C5 120°; C4-C5-O6-C7 -160°; C5-O6-C7-C8 74°; O6-C7-C8-O9 -170° | 0.01
3: C1-C2-C4-C5 123°; C4-C5-O6-C7 161°; C5-O6-C7-C8 175°; O6-C7-C8-O9 176° | 0.14
4: C1-C2-C4-C5 112°; C4-C5-O6-C7 177°; C5-O6-C7-C8 73°; O6-C7-C8-O9 -5° | 0.62